Relaxed molecules, computed positions (Å). Atoms in the order of the SMILES, hydrogens last

CO/C(CSC)=N/CBr

Double bond: C3=N7

Angles: C1–O2–C3 116°, O2–C3–C4 111°, O2–C3–N7 120°, C4–C3–N7 129°, C3–C4–S5 113°, C4–S5–C6 100°, C3–N7–C8 118°, N7–C8–Br9 112°

C3=N7 E: O2 and C8 on opposite sides

19
CO/C(CSC)=N/CBr
C 0.22 -2.51 -0.20
O 0.23 -1.34 0.63
C 0.56 -0.19 0.02
C 0.51 0.95 0.98
S -1.01 1.93 0.82
C -2.23 0.67 1.22
N 0.84 -0.19 -1.23
C 1.14 1.06 -1.84
Br 3.00 1.63 -1.48
H -0.07 -3.32 0.46
H -0.50 -2.39 -1.01
H 1.20 -2.68 -0.63
H 0.60 0.58 2.00
H 1.33 1.64 0.78
H -2.05 0.26 2.21
H -3.19 1.17 1.21
H -2.23 -0.13 0.48
H 1.11 0.97 -2.92
H 0.53 1.89 -1.50

C#CCCC(=O)O/N=C\C(F)F

Double bonds: C5=O6, N8=C9
Triple bond: C1#C2

Angles: C1–C2–C3 178°, C2–C3–C4 111°, C3–C4–C5 110°, C4–C5–O6 126°, C4–C5–O7 117°, O6–C5–O7 117°, C5–O7–N8 114°, O7–N8–C9 111°, N8–C9–C10 127°, C9–C10–F11 108°, C9–C10–F12 108°, F11–C10–F12 107°

N8=C9 Z: O7 and C10 on the same side

19
C#CCCC(=O)O/N=C\C(F)F
C 3.61 2.74 -0.59
C 3.16 1.62 -0.54
C 2.58 0.28 -0.46
C 1.08 0.35 -0.19
C 0.51 -1.04 -0.11
O 1.12 -2.05 -0.24
O -0.85 -1.16 0.14
N -1.51 0.08 0.27
C -2.75 -0.09 0.49
C -3.49 -1.40 0.61
F -4.09 -1.43 1.82
F -4.47 -1.41 -0.33
H 4.01 3.72 -0.65
H 3.07 -0.29 0.32
H 2.77 -0.25 -1.39
H 0.56 0.90 -0.97
H 0.87 0.88 0.73
H -3.33 0.81 0.61
H -2.87 -2.28 0.49